# Isomers of C10H16O (calculated, isolated molecules, 298.15 K, ±0.2 kcal/mol)

isomer: relative enthalpy (kcal/mol)
C=C(C)/C=C(/COC)C1CC1: 0.1
C=C(C)/C=C(\COC)C1CC1: 0.0